Conformers (calculated, gas phase, atoms numbered as in the SMILES, hydrogens last, machine-learned potential, ±0.004 eV):

**N[C@@H]1CC[C@@H](Cl)C[C@H](Nc2ccncn2)CC1**

conformer  shape                                                      ΔE (eV)
1          H18-N1-C2-C3 -57°; C7-C8-N9-C10 76°; C8-N9-C10-C11 -174°   0.000
2          H18-N1-C2-C3 -59°; C7-C8-N9-C10 155°; C8-N9-C10-C11 173°   0.024
3          H18-N1-C2-C3 64°; C7-C8-N9-C10 75°; C8-N9-C10-C11 -175°    0.034
4          H18-N1-C2-C3 64°; C7-C8-N9-C10 78°; C8-N9-C10-C11 -172°    0.041
5          H18-N1-C2-C3 -169°; C7-C8-N9-C10 76°; C8-N9-C10-C11 -170°  0.059

**N[C@@H]1CC[C@H](Cl)C[C@@H](Nc2ccncn2)CC1**

conformer  shape                                                       ΔE (eV)
1          H18-N1-C2-C3 176°; C7-C8-N9-C10 -160°; C8-N9-C10-C11 179°   0.000
2          H18-N1-C2-C3 -50°; C7-C8-N9-C10 -152°; C8-N9-C10-C11 -171°  0.019
3          H18-N1-C2-C3 59°; C7-C8-N9-C10 -162°; C8-N9-C10-C11 18°     0.027
4          H18-N1-C2-C3 -174°; C7-C8-N9-C10 79°; C8-N9-C10-C11 -180°   0.040
5          H18-N1-C2-C3 -51°; C7-C8-N9-C10 81°; C8-N9-C10-C11 175°     0.061

**N[C@@H]1CC[C@H](Cl)C[C@H](Nc2ccncn2)CC1**

conformer  shape                                                      ΔE (eV)
1          H18-N1-C2-C3 -59°; C7-C8-N9-C10 153°; C8-N9-C10-C11 174°   0.000
2          H18-N1-C2-C3 -180°; C7-C8-N9-C10 154°; C8-N9-C10-C11 179°  0.097
3          H18-N1-C2-C3 63°; C7-C8-N9-C10 73°; C8-N9-C10-C11 -173°    0.109
4          H18-N1-C2-C3 -56°; C7-C8-N9-C10 169°; C8-N9-C10-C11 174°   0.136
5          H18-N1-C2-C3 -54°; C7-C8-N9-C10 66°; C8-N9-C10-C11 -171°   0.171

**N[C@@H]1CC[C@@](N)(/C=N/O)C[C@H]1Nc1ccccc1CCO**

conformer  shape                                                                                                                                                                                                               ΔE (eV)
1          H22-N1-C2-C3 168°; C4-C5-N6-H29 62°; C4-C5-C7-N8 -121°; C7-N8-O9-H32 180°; C10-C11-N12-C13 -72°; N1 on C2 equatorial; N6 on C5 axial; C7 on C5 equatorial; N12 on C11 equatorial; hydrogen bond N12-H···O21 2.04 Å  0.000
2          H22-N1-C2-C3 -68°; C4-C5-N6-H29 58°; C4-C5-C7-N8 4°; C7-N8-O9-H32 179°; C10-C11-N12-C13 -71°; N1 on C2 equatorial; N6 on C5 axial; C7 on C5 equatorial; N12 on C11 equatorial; hydrogen bond N12-H···O21 2.02 Å     0.064
3          H22-N1-C2-C3 -175°; C4-C5-N6-H29 56°; C4-C5-C7-N8 -13°; C7-N8-O9-H32 180°; C10-C11-N12-C13 -155°; N1 on C2 axial; N6 on C5 equatorial; C7 on C5 axial; N12 on C11 axial; hydrogen bond N12-H···O21 2.11 Å           0.080
4          H22-N1-C2-C3 166°; C4-C5-N6-H29 62°; C4-C5-C7-N8 -122°; C7-N8-O9-H32 180°; C10-C11-N12-C13 -69°; N1 on C2 equatorial; N6 on C5 axial; C7 on C5 equatorial; N12 on C11 equatorial                                    0.141
5          H22-N1-C2-C3 -150°; C4-C5-N6-H29 71°; C4-C5-C7-N8 -14°; C7-N8-O9-H32 -180°; C10-C11-N12-C13 94°; hydrogen bond N12-H···O21 2.07 Å; hydrogen bond O21-H···N1 1.92 Å                                                  0.216

**N[C@@H]1CC[C@@](N)(S(=O)(=O)Nc2ccncn2)[C@@H]2NCS[C@]12C=O**

conformer  shape                                                                                                                                                                                                                                                                                       ΔE (eV)
1          H24-N1-C2-C3 -65°; C4-C5-N6-H31 55°; C4-C5-S7-O8 -57°; C5-S7-N10-C11 88°; S7-N10-C11-C12 55°; N1 on C2 equatorial; N6 on C5 axial; S7 on C5 equatorial; N18 on C17 equatorial; S20 on C21 axial; C22 on C21 equatorial; hydrogen bond N10-H···N18 2.11 Å; hydrogen bond N18-H···O23 2.29 Å  0.000
2          H24-N1-C2-C3 179°; C4-C5-N6-H31 -66°; C4-C5-S7-O8 -71°; C5-S7-N10-C11 -79°; S7-N10-C11-C12 -27°; hydrogen bond N6-H···N1 2.06 Å                                                                                                                                                             0.011
3          H24-N1-C2-C3 -67°; C4-C5-N6-H31 57°; C4-C5-S7-O8 -64°; C5-S7-N10-C11 -77°; S7-N10-C11-C12 -23°                                                                                                                                                                                              0.022
4          H24-N1-C2-C3 79°; C4-C5-N6-H31 179°; C4-C5-S7-O8 -59°; C5-S7-N10-C11 84°; S7-N10-C11-C12 56°; hydrogen bond N1-H···N6 2.17 Å; hydrogen bond N10-H···N18 2.05 Å                                                                                                                              0.100

**N[C@@H]1CC[C@](N)(S(=O)(=O)Nc2ccncn2)[C@@H]2NCS[C@@]12C=O**

conformer  shape                                                                                                                                                                                                                                                                                         ΔE (eV)
1          H24-N1-C2-C3 -170°; C4-C5-N6-H31 62°; C4-C5-S7-O8 -64°; C5-S7-N10-C11 -74°; S7-N10-C11-C12 -52°; N1 on C2 equatorial; N6 on C5 equatorial; S7 on C5 axial; N18 on C17 equatorial; S20 on C21 equatorial; C22 on C21 axial; hydrogen bond N1-H···O23 2.16 Å; hydrogen bond N10-H···N18 2.17 Å  0.000
2          H24-N1-C2-C3 70°; C4-C5-N6-H31 -176°; C4-C5-S7-O8 178°; C5-S7-N10-C11 85°; S7-N10-C11-C12 25°; hydrogen bond N1-H···O23 2.27 Å; hydrogen bond N10-H···N18 2.28 Å; hydrogen bond N18-H···O8 2.22 Å                                                                                             0.043
3          H24-N1-C2-C3 73°; C4-C5-N6-H31 47°; C4-C5-S7-O8 -59°; C5-S7-N10-C11 -82°; S7-N10-C11-C12 -39°; hydrogen bond N1-H···O23 2.22 Å                                                                                                                                                                0.225
4          H24-N1-C2-C3 55°; C4-C5-N6-H31 -53°; C4-C5-S7-O8 -56°; C5-S7-N10-C11 75°; S7-N10-C11-C12 34°; hydrogen bond N1-H···O23 2.20 Å                                                                                                                                                                 0.238
5          H24-N1-C2-C3 -64°; C4-C5-N6-H31 175°; C4-C5-S7-O8 -60°; C5-S7-N10-C11 95°; S7-N10-C11-C12 135°; hydrogen bond N1-H···O23 2.19 Å; hydrogen bond N6-H···N16 2.14 Å                                                                                                                              0.291